# Calculated conformers (isolated molecules, atoms numbered as in the SMILES, hydrogens last, ±0.1 kcal/mol)

## NC(=O)[C@@H]1CN[C@@H](F)C[C@@]2(C(F)(F)F)CNC[C@@H]([N+](=O)[O-])[C@H]12

| conformer | shape | relative energy (kcal/mol) |
| --- | --- | --- |
| 1 | H23-N1-C2-O3 -8°; N1-C2-C4-C5 -176°; C9-C10-C11-F12 172°; C17-C18-N19-O20 59°; C9 on C10 equatorial; C11 on C10 axial; N19 on C18 equatorial; C4 on C22 equatorial; hydrogen bond N1-H···O21 2.02 Å; hydrogen bond N6-H···O3 2.15 Å | 0.00 |
| 2 | H23-N1-C2-O3 -11°; N1-C2-C4-C5 1°; C9-C10-C11-F12 54°; C17-C18-N19-O20 88°; C9 on C10 equatorial; C11 on C10 axial; N19 on C18 equatorial; C4 on C22 equatorial; hydrogen bond N1-H···N6 2.10 Å | 0.19 |
| 3 | H23-N1-C2-O3 -8°; N1-C2-C4-C5 -178°; C9-C10-C11-F12 -62°; C17-C18-N19-O20 -120°; C9 on C10 equatorial; C11 on C10 axial; N19 on C18 equatorial; C4 on C22 equatorial; hydrogen bond N1-H···O20 2.01 Å | 2.13 |

## NC(=O)[C@@H]1CN[C@@H](F)C[C@]2(C(F)(F)F)CNC[C@H]([N+](=O)[O-])[C@@H]12

| conformer | shape | relative energy (kcal/mol) |
| --- | --- | --- |
| 1 | H23-N1-C2-O3 14°; N1-C2-C4-C5 -93°; C9-C10-C11-F12 -58°; C17-C18-N19-O20 -32°; C9 on C10 equatorial; C11 on C10 axial; N19 on C18 equatorial; C4 on C22 equatorial | 0.00 |
| 2 | H23-N1-C2-O3 -16°; N1-C2-C4-C5 46°; C9-C10-C11-F12 -75°; C17-C18-N19-O20 -90°; C9 on C10 equatorial; C11 on C10 axial; N19 on C18 equatorial; C4 on C22 equatorial | 2.57 |
| 3 | H23-N1-C2-O3 155°; N1-C2-C4-C5 -89°; C9-C10-C11-F12 70°; C17-C18-N19-O20 139°; C9 on C10 equatorial; C11 on C10 axial; N19 on C18 equatorial; C4 on C22 equatorial | 3.34 |
| 4 | H23-N1-C2-O3 -167°; N1-C2-C4-C5 49°; C9-C10-C11-F12 -61°; C17-C18-N19-O20 100° | 3.62 |

## NC(=O)[C@@H]1CN[C@H](F)C[C@@]2(C(F)(F)F)CNC[C@@H]([N+](=O)[O-])[C@@H]12

| conformer | shape | relative energy (kcal/mol) |
| --- | --- | --- |
| 1 | H23-N1-C2-O3 -8°; N1-C2-C4-C5 -4°; C9-C10-C11-F12 -175°; C17-C18-N19-O20 29°; hydrogen bond N1-H···N6 2.03 Å | 0.00 |
| 2 | H23-N1-C2-O3 -14°; N1-C2-C4-C5 42°; C9-C10-C11-F12 165°; C17-C18-N19-O20 -7°; C9 on C10 equatorial; C11 on C10 axial; N19 on C18 equatorial; C4 on C22 axial | 0.23 |
| 3 | H23-N1-C2-O3 -151°; N1-C2-C4-C5 1°; C9-C10-C11-F12 55°; C17-C18-N19-O20 46°; C9 on C10 axial; C11 on C10 equatorial; N19 on C18 axial; C4 on C22 equatorial; hydrogen bond N1-H···N6 2.12 Å | 1.24 |
| 4 | H23-N1-C2-O3 -159°; N1-C2-C4-C5 52°; C9-C10-C11-F12 42°; C17-C18-N19-O20 0°; C9 on C10 equatorial; C11 on C10 axial; N19 on C18 equatorial; C4 on C22 axial | 3.01 |
| 5 | H23-N1-C2-O3 12°; N1-C2-C4-C5 -99°; C9-C10-C11-F12 163°; C17-C18-N19-O20 29° | 3.03 |